Proton affinities (computed, gas phase, 298.15 K, ±0.5 kcal/mol):

**CCc1coc(S)c1**

ion formed,atom,proton affinity (kcal/mol)
CCc1coc([SH2+])c1,S,185.6

**CCc1oc(C(=O)O)cc1N**

ion formed,atom,proton affinity (kcal/mol)
CCc1oc(C(O)=[OH+])cc1N,O,209.1
CCc1oc(C(=O)O)cc1[NH3+],N,206.8

**CCc1oc(C=O)cc1C**

ion formed,atom,proton affinity (kcal/mol)
CCc1oc(C=[OH+])cc1C,O,212.4

**CCc1oc(N)cc1C(=O)OC**

ion formed,atom,proton affinity (kcal/mol)
CCc1oc(N)cc1C(=[OH+])OC,O,209.8
CCc1oc([NH3+])cc1C(=O)OC,N,203.4

**CCc1oc(NC(C)=O)cc1S(C)(=O)=O**

ion formed,atom,proton affinity (kcal/mol)
CCc1oc(NC(C)=[OH+])cc1S(C)(=O)=O,O,207.6
CCc1oc(NC(C)=O)cc1S(C)(=O)=[OH+],O,202.6

**CN(C)c1cc(C(F)(F)F)oc1O**

ion formed,atom,proton affinity (kcal/mol)
C[NH+](C)c1cc(C(F)(F)F)oc1O,N,217.8

**CN(C)c1cc(C(F)(F)F)oc1S**

ion formed,atom,proton affinity (kcal/mol)
C[NH+](C)c1cc(C(F)(F)F)oc1S,N,218.3
CN(C)c1cc(C(F)(F)F)oc1[SH2+],S,188.5

**CN(C)c1cc(F)c(O)o1**

ion formed,atom,proton affinity (kcal/mol)
C[NH+](C)c1cc(F)c(O)o1,N,214.4
CN(C)c1cc(F)c([OH2+])o1,O,175.5

**CN(C)c1coc(C(C)(C)C)c1**

ion formed,atom,proton affinity (kcal/mol)
C[NH+](C)c1coc(C(C)(C)C)c1,N,224.3